# Reaction thermochemistry (computed, gas phase, 298.15 K, machine-learned potential, ±2 kJ/mol)

| reaction | type | heat of reaction (kJ/mol) | ΔG (kJ/mol) |
| --- | --- | --- | --- |
| O=C=NCS + ClCl ⇌ O=C=NC(S)Cl + Cl | chlorination of a saturated carbon | -108 | -105 |
| O=C=NC[N+](=O)[O-] + 3 [H][H] ⇌ NCN=C=O + 2 O | reduction of the nitro group with hydrogen | -453 | -439 |
| O=C=NC[N+](=O)[O-] + ClCl ⇌ O=C=NC(Cl)[N+](=O)[O-] + Cl | chlorination of a saturated carbon | -101 | -97 |
| O=C=NC[SiH3] + ClCl ⇌ O=C=NC([SiH3])Cl + Cl | chlorination of a saturated carbon | -119 | -116 |
| O=C=NCc1ccco1 + C ⇌ CN=C=O + Cc1ccco1 | exchange of groups with methane | 8 | -3 |
| O=C=NCc1ccco1 + ClCl ⇌ O=C=NCc1cc(Cl)co1 + Cl | chlorination of the aromatic ring | -107 | -104 |
| O=C=NCc1ccco1 + ClCl ⇌ O=C=NC(Cl)c1ccco1 + Cl | chlorination of a saturated carbon | -114 | -111 |
| O=C=NCc1ccco1 + O[N+](=O)[O-] ⇌ O=C=NCc1ccc([N+](=O)[O-])o1 + O | nitration of the aromatic ring with nitric acid | -102 | -97 |
| C#CCCN=C=S + C ⇌ C#CCC + CN=C=S | exchange of groups with methane | 16 | 5 |
| C#CCCN=C=S + ClCl ⇌ C#CCC(Cl)N=C=S + Cl | chlorination of a saturated carbon | -115 | -112 |
| C#CCCN=C=S + C ⇌ C#C + CCCN=C=S | exchange of groups with methane | 25 | 24 |
| C#CCCN=C=S + [H][H] ⇌ C=CCCN=C=S | hydrogenation of the C#C bond to C=C | -173 | -136 |
| C=CCN=C=S + Br ⇌ CC(Br)CN=C=S | addition of hydrogen bromide to the C=C bond | -82 | -36 |
| C=CCN=C=S + Cl ⇌ S=C=NCCCCl | addition of hydrogen chloride to the C=C bond | -67 | -22 |
| C=CCN=C=S + ClCl ⇌ C=CC(Cl)N=C=S + Cl | chlorination of a saturated carbon | -116 | -112 |
| C=CCN=C=S + C=CC=C ⇌ S=C=NCC1CC=CCC1 | Diels-Alder reaction with 1,3-butadiene | -173 | -110 |